## Calculated geometry (gas phase, Å, at the energy minimum)

### CC(=O)CCCOC(F)(F)F, C6H9F3O2

Rotational constants (GHz): 1.987, 0.541, 0.509

20
C6H9F3O2
C 0.434 -0.145 2.862
F 0.606 -1.277 3.556
H -1.473 2.338 -1.048
O -1.627 -0.637 -1.509
C 0.553 0.281 -1.196
H 2.064 -1.098 -0.543
H -2.459 1.601 -2.329
H 0.795 1.112 -0.531
H 0.730 -2.222 1.204
C -0.919 0.346 -1.544
C -1.454 1.699 -1.932
F 1.032 0.837 3.516
O 0.949 -0.210 1.634
C 0.977 -1.046 -0.589
C 0.417 -1.262 0.797
H 0.626 -1.864 -1.216
H -0.669 -1.203 0.795
H -0.802 2.177 -2.662
H 1.103 0.472 -2.122
F -0.883 0.100 2.858

### N[C@H]1N[C@H]1c1cccs1, C6H8N2S

Rotational constants (GHz): 2.899, 1.053, 0.872

17
C6H8N2S
H 2.751 0.843 1.226
C -1.838 -2.157 -0.145
H -2.260 -3.141 -0.258
H -1.320 0.775 1.366
C -0.554 -0.065 -0.461
H 1.786 2.492 -0.317
S -0.754 -1.546 -1.318
C 0.306 1.015 -0.995
C -2.048 -1.260 0.863
H -0.205 1.744 -1.610
H 1.882 -0.260 -1.248
H -2.697 -1.452 1.704
N 1.672 0.705 -1.488
H 1.339 -0.001 1.173
C 1.490 1.457 -0.230
N 1.758 0.911 1.056
C -1.309 -0.059 0.682

### OB(O)C/C(O)=C\C(F)(F)F, C4H6BF3O3

Rotational constants (GHz): 1.792, 0.633, 0.536

17
C4H6BF3O3
H 1.903 -1.252 -1.412
C 0.402 0.516 0.783
O 1.747 -0.901 -0.531
H -0.385 1.262 0.741
F -0.917 2.323 -1.508
F -2.188 0.697 -0.924
H 1.155 -1.974 1.140
H -0.878 -0.888 3.551
C 0.668 -0.060 -0.560
C -1.205 1.038 -1.772
C -0.021 0.142 -1.688
B 0.061 -0.569 1.893
O -0.753 -0.184 2.910
F -1.721 1.000 -3.006
H 1.314 1.029 1.108
O 0.566 -1.831 1.886
H 0.253 -0.347 -2.612

### CN(C)[C@]1(NC(=O)c2ccnnc2)CCO[C@H]2CCCN[C@H]21, C15H23N5O2

Rotational constants (GHz): 0.494, 0.182, 0.152

45
C15H23N5O2
C -0.241 1.195 0.676
H -0.604 2.949 4.117
H -1.689 -1.161 0.514
C -2.925 0.493 -0.005
H -2.188 3.569 2.233
O 0.167 -2.062 -2.210
H 1.224 1.979 2.747
C -1.267 3.013 2.060
H 2.958 -1.487 0.646
H -1.638 2.665 -0.038
C -1.197 0.619 -2.890
C 0.359 1.365 3.010
H 0.636 0.769 3.879
N 0.642 -0.747 -0.413
H -2.248 0.515 -2.638
H -0.843 -0.317 -3.330
O -2.609 1.278 1.133
H 1.431 0.549 -2.674
H 0.877 2.221 -2.859
C -1.468 2.086 0.875
H -3.834 -0.052 0.240
C -1.800 -0.477 -0.330
C 1.989 -4.007 -1.358
C 2.907 -2.453 0.160
N 0.109 0.452 1.890
N 3.871 -3.295 0.524
H -0.492 3.736 1.792
H -0.692 -0.120 2.142
H -2.034 -1.088 -1.198
H -1.123 1.412 -3.634
C -0.842 2.252 3.312
H -1.669 1.627 3.656
H 3.123 -5.845 -1.335
H -3.135 1.156 -0.851
C 1.919 -2.756 -0.781
C 3.013 -4.848 -0.934
C -0.453 0.232 -0.522
H 1.269 -4.303 -2.107
C 0.818 -1.823 -1.203
H 1.554 1.683 -1.325
H 0.611 1.840 0.446
H 1.073 -0.731 0.504
N -0.414 1.043 -1.733
N 3.921 -4.509 -0.021
C 0.934 1.384 -2.165

### CN(C)[C@]1(NC(=O)c2ccnnc2)CCO[C@@H]2CCCN[C@H]21, C15H23N5O2

Rotational constants (GHz): 0.463, 0.187, 0.156

45
C15H23N5O2
C 0.372 -3.406 1.170
C 2.604 0.968 -1.573
N 1.640 1.298 -0.529
N 0.388 -4.573 1.810
C 1.431 -5.512 -0.007
H 3.490 1.580 -1.408
C -0.618 1.272 0.403
H 0.365 -0.945 0.843
C -0.242 0.635 -1.987
H 2.215 1.210 -2.558
H -1.180 2.042 -3.300
H -1.994 3.560 0.960
H 2.904 -0.086 -1.566
H 1.846 -6.419 -0.422
C 2.298 1.162 0.765
C 0.374 0.567 -0.590
H -1.120 -0.012 -1.992
H -3.734 1.130 1.625
H 1.840 -4.246 -1.723
C -2.621 2.713 0.672
H -3.503 3.115 0.175
H 3.094 1.900 0.833
H -0.097 -2.609 1.734
O 1.168 -1.902 -2.059
C 1.435 -4.320 -0.725
H -2.071 0.552 3.326
C -3.004 1.896 1.903
H -1.653 -0.297 1.168
H -0.080 2.121 0.825
H 0.266 2.664 -2.487
H 2.742 0.167 0.903
O -1.434 2.702 -1.372
N 0.497 -0.832 -0.151
C -1.782 1.212 2.508
H 1.600 1.333 1.582
H -2.476 1.051 -0.671
C -1.831 1.867 -0.309
N -1.030 0.424 1.525
H 0.427 0.227 -2.736
C 0.870 -1.910 -0.876
C 0.889 -3.211 -0.113
C -0.628 2.053 -2.358
H -3.483 2.534 2.648
N 0.927 -5.637 1.219
H -1.098 1.959 2.917

### C#C[C@H]1CCC[C@H]1S(=O)(=O)CN(C)c1ccccc1SCCl, C16H20ClNO2S2

Rotational constants (GHz): 0.298, 0.194, 0.161

42
C16H20ClNO2S2
C -1.476 -0.498 0.740
C -2.048 -1.763 0.280
H 0.105 2.966 -2.839
H 0.412 4.506 0.402
Cl -1.525 3.876 -0.770
H 1.682 -1.712 -2.612
C -2.540 0.385 1.414
O 0.251 -3.199 1.928
H -3.465 0.417 0.842
H 0.477 -2.046 -0.537
N 1.765 -0.411 -0.242
H 3.394 -0.430 1.063
C 0.239 3.867 -0.458
C 0.909 -0.152 -3.872
C 0.484 1.168 -3.926
C -2.537 -2.796 -0.102
H -2.141 1.399 1.477
C 1.337 -1.753 0.063
H 3.413 0.872 -0.136
H -1.014 0.016 -0.104
S 0.800 -1.884 1.771
H 0.141 1.592 -4.859
C 0.478 1.955 -2.779
S 0.907 2.276 -0.020
H 2.118 -2.516 -0.035
C -2.708 -0.226 2.811
H 0.909 -0.763 -4.763
C 3.186 -0.179 0.026
C -0.480 -0.645 1.906
H -2.955 -3.717 -0.425
H 0.068 0.293 1.983
H 3.819 -0.785 -0.633
H -3.491 -0.983 2.796
C -1.349 -0.885 3.151
H 0.727 4.288 -1.331
O 1.876 -1.460 2.626
C 1.340 -0.686 -2.663
H -1.469 -1.955 3.313
C 0.900 1.420 -1.564
C 1.338 0.088 -1.507
H -2.992 0.525 3.545
H -0.881 -0.463 4.036